Calculated bond strengths (gas phase, 298.15 K, ±2 kJ/mol)

[N-]=[N+]=NC(=O)c1ncccc1C1CC1

bond	radicals formed	bond dissociation enthalpy (kJ/mol)
C-N	[N]=[N+]=[N-] + O=[C]c1ncccc1C1CC1	325
C-C	[N-]=[N+]=N[C]=O + [c]1ncccc1C1CC1	390
C-H	[N-]=[N+]=NC(=O)c1ncccc1[C]1CC1 + hydrogen atom ([H])	408
C-H	[N-]=[N+]=NC(=O)c1n[c]ccc1C1CC1 + hydrogen atom ([H])	451
C-H	[N-]=[N+]=NC(=O)c1ncccc1C1[CH]C1 + hydrogen atom ([H])	456
C-H	[N-]=[N+]=NC(=O)c1ncc[c]c1C1CC1 + hydrogen atom ([H])	467
C-C	[N-]=[N+]=NC(=O)c1[c]cccn1 + [CH]1CC1	471
C-H	[N-]=[N+]=NC(=O)c1nc[c]cc1C1CC1 + hydrogen atom ([H])	473

Nc1cncs1

bond	radicals formed	bond dissociation enthalpy (kJ/mol)
N-H	[NH]c1cncs1 + hydrogen atom ([H])	346
C-N	amino radical ([NH2]) + [c]1cncs1	440
C-H	Nc1cn[c]s1 + hydrogen atom ([H])	463
C-H	Nc1[c]ncs1 + hydrogen atom ([H])	480

CC(=O)NCC(=O)B(O)O

bond	radicals formed	bond dissociation enthalpy (kJ/mol)
C-C	[CH2]NC(C)=O + O=[C]B(O)O	312
C-H	CC(=O)N[CH]C(=O)B(O)O + hydrogen atom ([H])	325
C-N	CC([NH])=O + [CH2]C(=O)B(O)O	371
C-C	methyl radical ([CH3]) + O=[C]NCC(=O)B(O)O	385
C-B	CC(=O)NC[C]=O + O[B]O	396
C-N	acetyl radical (C[C]=O) + [NH]CC(=O)B(O)O	407
C-H	[CH2]C(=O)NCC(=O)B(O)O + hydrogen atom ([H])	413
N-H	CC(=O)[N]CC(=O)B(O)O + hydrogen atom ([H])	454
O-H	CC(=O)NCC(=O)B([O])O + hydrogen atom ([H])	458
B-O	CC(=O)NCC(=O)[B]O + hydroxyl radical ([OH])	620